**Conformers, calculated (isolated molecules, atoms numbered as in the SMILES, hydrogens last, ±0.4 kJ/mol)**

CC(=O)CCC(=O)C[C@@H](O)C(N)=O:

{"conformer": "1", "shape": "C1-C2-C4-C5 -170°; C2-C4-C5-C6 65°; C4-C5-C6-O7 19°; C5-C6-C8-C9 -149°; C6-C8-C9-O10 -66°; hydrogen bond O10-H···O7 1.99 Å", "energy_above_the_lowest_kj_per_mol": 0.0}
{"conformer": "2", "shape": "C1-C2-C4-C5 171°; C2-C4-C5-C6 -65°; C4-C5-C6-O7 -20°; C5-C6-C8-C9 164°; C6-C8-C9-O10 64°; hydrogen bond O10-H···O7 2.04 Å", "energy_above_the_lowest_kj_per_mol": 1.7}
{"conformer": "3", "shape": "C1-C2-C4-C5 175°; C2-C4-C5-C6 -63°; C4-C5-C6-O7 -32°; C5-C6-C8-C9 180°; C6-C8-C9-O10 162°; hydrogen bond O10-H···O13 1.94 Å; hydrogen bond N12-H···O7 2.00 Å", "energy_above_the_lowest_kj_per_mol": 3.6}
{"conformer": "4", "shape": "C1-C2-C4-C5 173°; C2-C4-C5-C6 175°; C4-C5-C6-O7 3°; C5-C6-C8-C9 -147°; C6-C8-C9-O10 -67°; hydrogen bond O10-H···O7 1.99 Å", "energy_above_the_lowest_kj_per_mol": 7.1}
{"conformer": "5", "shape": "C1-C2-C4-C5 173°; C2-C4-C5-C6 -65°; C4-C5-C6-O7 -18°; C5-C6-C8-C9 -96°; C6-C8-C9-O10 148°; hydrogen bond O10-H···O13 1.93 Å; hydrogen bond N12-H···O7 1.96 Å", "energy_above_the_lowest_kj_per_mol": 7.4}

CC(=O)CCC(=O)C[C@@H](O)C1CC1:

{"conformer": "1", "shape": "C1-C2-C4-C5 173°; C2-C4-C5-C6 176°; C4-C5-C6-O7 -9°; C5-C6-C8-C9 168°; C6-C8-C9-O10 62°; hydrogen bond O10-H···O7 2.05 Å", "energy_above_the_lowest_kj_per_mol": 0.0}
{"conformer": "2", "shape": "C1-C2-C4-C5 -177°; C2-C4-C5-C6 64°; C4-C5-C6-O7 36°; C5-C6-C8-C9 -178°; C6-C8-C9-O10 61°; hydrogen bond O10-H···O7 2.14 Å", "energy_above_the_lowest_kj_per_mol": 1.4}
{"conformer": "3", "shape": "C1-C2-C4-C5 -179°; C2-C4-C5-C6 63°; C4-C5-C6-O7 38°; C5-C6-C8-C9 166°; C6-C8-C9-O10 163°", "energy_above_the_lowest_kj_per_mol": 1.6}
{"conformer": "4", "shape": "C1-C2-C4-C5 175°; C2-C4-C5-C6 179°; C4-C5-C6-O7 -2°; C5-C6-C8-C9 -115°; C6-C8-C9-O10 -63°; hydrogen bond O10-H···O7 1.99 Å", "energy_above_the_lowest_kj_per_mol": 2.2}
{"conformer": "5", "shape": "C1-C2-C4-C5 -156°; C2-C4-C5-C6 67°; C4-C5-C6-O7 4°; C5-C6-C8-C9 -110°; C6-C8-C9-O10 62°", "energy_above_the_lowest_kj_per_mol": 4.4}